A relaxed molecule: calculated positions (Å); atoms in the order of the SMILES, hydrogens last

Positions:
C1 3.74 -0.67 0.70
C2 3.38 -1.33 1.79
C3 1.96 -1.51 2.23
S4 1.58 -3.30 2.38
O5 1.10 -0.84 1.36
C6 -0.21 -0.70 1.87
C7 -1.08 -0.01 0.87
C8 -0.67 0.37 -0.35
C9 -1.51 1.04 -1.35
C10 -1.03 1.22 -2.64
C11 -1.83 1.84 -3.59
N12 -3.06 2.29 -3.35
C13 -3.52 2.12 -2.11
C14 -2.80 1.52 -1.09
H15 3.01 -0.21 0.05
H16 4.78 -0.58 0.43
H17 4.11 -1.79 2.44
H18 1.83 -1.15 3.26
H19 2.05 -3.62 1.17
H20 -0.19 -0.12 2.80
H21 -0.62 -1.69 2.10
H22 -2.10 0.15 1.19
H23 0.35 0.17 -0.64
H24 -0.04 0.88 -2.91
H25 -1.46 1.98 -4.60
H26 -4.52 2.49 -1.92
H27 -3.25 1.43 -0.11

Bonds of each atom but hydrogen, with their lengths:
C1: C2 1.32, H15 1.08, H16 1.08
C2: C1 1.32, C3 1.50, H17 1.08
C3: C2 1.50, S4 1.84, O5 1.39, H18 1.10
S4: C3 1.84, H19 1.34
O5: C3 1.39, C6 1.41
C6: O5 1.41, C7 1.49, H20 1.10, H21 1.10
C7: C6 1.49, C8 1.34, H22 1.08
C8: C7 1.34, C9 1.47, H23 1.08
C9: C8 1.47, C10 1.39, C14 1.40
C10: C9 1.39, C11 1.39, H24 1.08
C11: C10 1.39, N12 1.33, H25 1.08
N12: C11 1.33, C13 1.33
C13: N12 1.33, C14 1.39, H26 1.08
C14: C9 1.40, C13 1.39, H27 1.08

Double bonds: C1=C2, C7=C8
Aromatic bonds: C9:C10, C9:C14, C10:C11, C11:N12, N12:C13, C13:C14

C3 [C@H]: H18, S4, O5 anticlockwise seen from C2
C7=C8 E: C6 and C9 on opposite sides

SMILES: C=C[C@H](S)OC/C=C/c1ccncc1